# Electron affinities of radicals, calculated (isolated molecules, 298.15 K, ±0.02 eV)

radical: anion | electron affinity (eV)
[NH]c1ccc(C2C(=O)NC2OC(F)(F)F)cc1: [NH-]c1ccc(C2C(=O)NC2OC(F)(F)F)cc1 | 2.071
Nc1ccc([C]2C(=O)NC2OC(F)(F)F)cc1: Nc1ccc([C-]2C(=O)NC2OC(F)(F)F)cc1 | 2.200
[NH]c1ccc(C2CC(=O)N2)cc1: [NH-]c1ccc(C2CC(=O)N2)cc1 | 1.989
Nc1ccc(C2[CH]C(=O)N2)cc1: Nc1ccc(C2[CH-]C(=O)N2)cc1 | 1.854
Nc1ccc(C2CC(=O)[N]2)cc1: Nc1ccc(C2CC(=O)[N-]2)cc1 | 2.908
[NH]c1ccc(C2CNC2=O)cc1: [NH-]c1ccc(C2CNC2=O)cc1 | 1.805
Nc1ccc([C]2CNC2=O)cc1: Nc1ccc([C-]2CNC2=O)cc1 | 1.653
Nc1ccc(C2C[N]C2=O)cc1: Nc1ccc(C2C[N-]C2=O)cc1 | 2.845